**Deprotonation enthalpies (computed, isolated molecules, 298.15 K, ±2 kJ/mol)**

NCSCC(=O)O

ion formed,atom,deprotonation enthalpy (kJ/mol)
NCSCC(=O)[O-],O,1401
NCS[CH-]C(=O)O,C,1473

N#Cc1ncc(C(=O)O)cn1

ion formed,atom,deprotonation enthalpy (kJ/mol)
N#Cc1ncc(C(=O)[O-])cn1,O,1341